## Bond lengths and angles (calculated, isolated molecules, atoms numbered as in the SMILES, hydrogens last)

### CO[C@@]1(/C(=N/O)C(F)F)S[C@H](CCO)N(C(C)(C)C)[C@@H]1S

bond: length (Å)
C1-O2: 1.423
O2-C3: 1.407
C3-C4: 1.509
C4=N5: 1.276
N5-O6: 1.392
C4-C7: 1.513
C7-F8: 1.359
C7-F9: 1.353
C3-S10: 1.816
S10-C11: 1.829
C11-C12: 1.539
C12-C13: 1.519
C13-O14: 1.422
C11-N15: 1.459
N15-C16: 1.487
C16-C17: 1.529
C16-C18: 1.527
C16-C19: 1.531
N15-C20: 1.441
C20-S21: 1.837
C20-C3: 1.543
C1-H22: 1.085
C1-H23: 1.091
C1-H24: 1.090
O6-H25: 0.960
C7-H26: 1.086
C11-H27: 1.094
C12-H28: 1.093
C12-H29: 1.090
C13-H30: 1.094
C13-H31: 1.089
O14-H32: 0.964
C17-H33: 1.090
C17-H34: 1.089
C17-H35: 1.089
C18-H36: 1.089
C18-H37: 1.089
C18-H38: 1.089
C19-H39: 1.091
C19-H40: 1.088
C19-H41: 1.090
C20-H42: 1.086
S21-H43: 1.340

angle: value (degrees)
C1-O2-C3: 115.6
O2-C3-C4: 110.4
O2-C3-S10: 112.7
O2-C3-C20: 105.0
C4-C3-S10: 110.6
C4-C3-C20: 115.0
S10-C3-C20: 103.0
C3-C4-N5: 117.7
C3-C4-C7: 121.1
N5-C4-C7: 121.1
C4-N5-O6: 112.1
C4-C7-F8: 109.4
C4-C7-F9: 111.4
F8-C7-F9: 106.8

### CO[C@@]1(/C(=N/O)C(F)F)S[C@H](CCO)N(C(C)(C)C)[C@H]1S

bond: length (Å)
C1-O2: 1.418
O2-C3: 1.392
C3-C4: 1.524
C4=N5: 1.276
N5-O6: 1.392
C4-C7: 1.514
C7-F8: 1.352
C7-F9: 1.361
C3-S10: 1.834
S10-C11: 1.842
C11-C12: 1.526
C12-C13: 1.529
C13-O14: 1.417
C11-N15: 1.466
N15-C16: 1.497
C16-C17: 1.531
C16-C18: 1.532
C16-C19: 1.530
N15-C20: 1.438
C20-S21: 1.859
C20-C3: 1.536
C1-H22: 1.085
C1-H23: 1.092
C1-H24: 1.092
O6-H25: 0.962
C7-H26: 1.086
C11-H27: 1.094
C12-H28: 1.090
C12-H29: 1.092
C13-H30: 1.089
C13-H31: 1.093
O14-H32: 0.964
C17-H33: 1.089
C17-H34: 1.089
C17-H35: 1.090
C18-H36: 1.089
C18-H37: 1.085
C18-H38: 1.091
C19-H39: 1.089
C19-H40: 1.089
C19-H41: 1.089
C20-H42: 1.082
S21-H43: 1.337

angle: value (degrees)
C1-O2-C3: 114.7
O2-C3-C4: 110.4
O2-C3-S10: 112.6
O2-C3-C20: 110.1
C4-C3-S10: 112.1
C4-C3-C20: 109.5
S10-C3-C20: 101.7
C3-C4-N5: 118.6
C3-C4-C7: 121.0
N5-C4-C7: 120.3
C4-N5-O6: 112.8
C4-C7-F8: 111.4
C4-C7-F9: 109.3
F8-C7-F9: 107.1

### CO[C@@]1(/C(=N/OC(C)(C)C)C(F)(F)F)O[C@@H](N(C)C)C[C@@H](O)S1

bond: length (Å)
C1-O2: 1.424
O2-C3: 1.404
C3-C4: 1.521
C4=N5: 1.276
N5-O6: 1.363
O6-C7: 1.460
C7-C8: 1.515
C7-C9: 1.517
C7-C10: 1.517
C4-C11: 1.522
C11-F12: 1.338
C11-F13: 1.329
C11-F14: 1.333
C3-O15: 1.396
O15-C16: 1.426
C16-N17: 1.464
N17-C18: 1.462
N17-C19: 1.462
C16-C20: 1.519
C20-C21: 1.522
C21-O22: 1.398
C21-S23: 1.831
S23-C3: 1.838
C1-H24: 1.088
C1-H25: 1.092
C1-H26: 1.086
C8-H27: 1.089
C8-H28: 1.089
C8-H29: 1.089
C9-H30: 1.088
C9-H31: 1.090
C9-H32: 1.089
C10-H33: 1.090
C10-H34: 1.088
C10-H35: 1.089
C16-H36: 1.100
C18-H37: 1.088
C18-H38: 1.100
C18-H39: 1.082
C19-H40: 1.086
C19-H41: 1.100
C19-H42: 1.087
C20-H43: 1.089
C20-H44: 1.088
C21-H45: 1.089
O22-H46: 0.975

angle: value (degrees)
C1-O2-C3: 116.3
O2-C3-C4: 109.4
O2-C3-O15: 107.2
O2-C3-S23: 112.7
C4-C3-O15: 105.3
C4-C3-S23: 108.1
O15-C3-S23: 113.7
C3-C4-N5: 117.1
C3-C4-C11: 120.4
N5-C4-C11: 122.4
C4-N5-O6: 114.6
N5-O6-C7: 110.3
O6-C7-C8: 102.5
O6-C7-C9: 109.3

### CO[C@@]1(/C(=N/OC(C)(C)C)C(F)(F)F)O[C@H](N(C)C)C[C@@H](O)S1

bond: length (Å)
C1-O2: 1.426
O2-C3: 1.418
C3-C4: 1.516
C4=N5: 1.276
N5-O6: 1.361
O6-C7: 1.462
C7-C8: 1.517
C7-C9: 1.517
C7-C10: 1.515
C4-C11: 1.521
C11-F12: 1.332
C11-F13: 1.329
C11-F14: 1.338
C3-O15: 1.377
O15-C16: 1.463
C16-N17: 1.421
N17-C18: 1.456
N17-C19: 1.457
C16-C20: 1.513
C20-C21: 1.526
C21-O22: 1.407
C21-S23: 1.826
S23-C3: 1.845
C1-H24: 1.090
C1-H25: 1.086
C1-H26: 1.090
C8-H27: 1.089
C8-H28: 1.088
C8-H29: 1.089
C9-H30: 1.089
C9-H31: 1.089
C9-H32: 1.088
C10-H33: 1.089
C10-H34: 1.089
C10-H35: 1.089
C16-H36: 1.090
C18-H37: 1.095
C18-H38: 1.086
C18-H39: 1.088
C19-H40: 1.089
C19-H41: 1.095
C19-H42: 1.089
C20-H43: 1.088
C20-H44: 1.090
C21-H45: 1.089
O22-H46: 0.964

angle: value (degrees)
C1-O2-C3: 115.1
O2-C3-C4: 111.4
O2-C3-O15: 107.6
O2-C3-S23: 110.3
C4-C3-O15: 106.2
C4-C3-S23: 109.1
O15-C3-S23: 112.3
C3-C4-N5: 116.9
C3-C4-C11: 120.0
N5-C4-C11: 123.1
C4-N5-O6: 114.5
N5-O6-C7: 110.4
O6-C7-C8: 109.3
O6-C7-C9: 109.2

### CO[C@@]1(/C(=N/OC(C)(C)C)C(F)(F)F)O[C@H](N(C)C)C[C@H](O)S1

bond: length (Å)
C1-O2: 1.427
O2-C3: 1.392
C3-C4: 1.525
C4=N5: 1.278
N5-O6: 1.367
O6-C7: 1.457
C7-C8: 1.518
C7-C9: 1.516
C7-C10: 1.517
C4-C11: 1.522
C11-F12: 1.339
C11-F13: 1.332
C11-F14: 1.329
C3-O15: 1.389
O15-C16: 1.463
C16-N17: 1.422
N17-C18: 1.457
N17-C19: 1.454
C16-C20: 1.526
C20-C21: 1.526
C21-O22: 1.402
C21-S23: 1.833
S23-C3: 1.842
C1-H24: 1.089
C1-H25: 1.085
C1-H26: 1.091
C8-H27: 1.088
C8-H28: 1.090
C8-H29: 1.089
C9-H30: 1.089
C9-H31: 1.089
C9-H32: 1.089
C10-H33: 1.090
C10-H34: 1.089
C10-H35: 1.089
C16-H36: 1.089
C18-H37: 1.089
C18-H38: 1.087
C18-H39: 1.096
C19-H40: 1.089
C19-H41: 1.097
C19-H42: 1.088
C20-H43: 1.088
C20-H44: 1.090
C21-H45: 1.088
O22-H46: 0.965

angle: value (degrees)
C1-O2-C3: 113.9
O2-C3-C4: 113.1
O2-C3-O15: 112.4
O2-C3-S23: 105.2
C4-C3-O15: 106.7
C4-C3-S23: 107.9
O15-C3-S23: 111.6
C3-C4-N5: 117.4
C3-C4-C11: 120.1
N5-C4-C11: 122.4
C4-N5-O6: 113.7
N5-O6-C7: 110.7
O6-C7-C8: 110.0
O6-C7-C9: 102.4

### CO[C@@]1(C(=O)[C@@H](C)N)[C@@H](O)N[C@@]1(C=O)P(C)C

bond: length (Å)
C1-O2: 1.430
O2-C3: 1.402
C3-C4: 1.523
C4=O5: 1.211
C4-C6: 1.529
C6-C7: 1.528
C6-N8: 1.461
C3-C9: 1.559
C9-O10: 1.392
C9-N11: 1.464
N11-C12: 1.470
C12-C13: 1.515
C13=O14: 1.210
C12-P15: 1.883
P15-C16: 1.841
P15-C17: 1.831
C12-C3: 1.565
C1-H18: 1.091
C1-H19: 1.086
C1-H20: 1.087
C6-H21: 1.091
C7-H22: 1.090
C7-H23: 1.088
C7-H24: 1.090
N8-H25: 1.014
N8-H26: 1.012
C9-H27: 1.089
O10-H28: 0.962
N11-H29: 1.015
C13-H30: 1.100
C16-H31: 1.091
C16-H32: 1.090
C16-H33: 1.089
C17-H34: 1.090
C17-H35: 1.086
C17-H36: 1.090

angle: value (degrees)
C1-O2-C3: 114.3
O2-C3-C4: 110.2
O2-C3-C9: 116.6
O2-C3-C12: 111.5
C4-C3-C9: 117.3
C4-C3-C12: 113.7
C9-C3-C12: 85.4
C3-C4-O5: 122.2
C3-C4-C6: 117.2
O5-C4-C6: 120.6
C4-C6-C7: 110.4
C4-C6-N8: 105.9
C7-C6-N8: 113.8
C3-C9-O10: 118.3